Calculated bond lengths and angles of c1cc(C2CC2)oc1C1CCC1 (isolated molecules, atoms numbered as in the SMILES, hydrogens last)

bond	length (Å)
C1:C2	1.433
C2:C3	1.357
C3-C4	1.466
C4-C5	1.510
C5-C6	1.501
C3:O7	1.368
O7:C8	1.367
C8-C9	1.475
C9-C10	1.551
C10-C11	1.543
C11-C12	1.543
C8:C1	1.357
C12-C9	1.551
C6-C4	1.500
C1-H13	1.076
C2-H14	1.076
C4-H15	1.082
C5-H16	1.079
C5-H17	1.079
C6-H18	1.079
C6-H19	1.079
C9-H20	1.090
C10-H21	1.089
C10-H22	1.088
C11-H23	1.087
C11-H24	1.089
C12-H25	1.089
C12-H26	1.088

angle	value (degrees)
C2-C1-C8	106.6
C1-C2-C3	106.4
C2-C3-C4	133.8
C2-C3-O7	109.8
C4-C3-O7	116.4
C3-C4-C5	119.5
C3-C4-C6	118.9
C5-C4-C6	59.8
C4-C5-C6	59.8
C5-C6-C4	60.4
C3-O7-C8	107.5
O7-C8-C9	116.7
O7-C8-C1	109.7
C9-C8-C1	133.6